Bonds broken and formed, calculated (isolated molecules, 298.15 K, bond dissociation enthalpies in kJ/mol, from a machine-learned potential, ±2 kJ/mol)

CC=C=CCC + hydrogen chloride, Cl → CCC=C=CCl + methane, C: ΔH 26.5 kJ/mol
  broken: C-C in CC=C=CCC 333.0, Cl-H in hydrogen chloride, Cl 431.1
  formed: C-Cl in CCC=C=CCl 299.6, C-H in methane, C 438.0

C#CCc1ccc(C(=C)C)cc1 + hydrogen fluoride, F → C=C(C)F + propargylbenzene, C#CCc1ccccc1: ΔH 48.1 kJ/mol
  broken: C-C in C#CCc1ccc(C(=C)C)cc1 472.5, F-H in hydrogen fluoride, F 570.3
  formed: C-F in C=C(C)F 522.1, C-H in propargylbenzene, C#CCc1ccccc1 472.6